# Electron affinities of radicals (calculated, gas phase, 298.15 K, ±0.5 kcal/mol)

radical: anion; electron affinity (kcal/mol)
CCC(O)([CH]C(=O)O)OC: CCC(O)([CH-]C(=O)O)OC; 58.5
COc1cccn1C[O]: COc1cccn1C[O-]; 58.8
CN(C)C(=O)[CH]c1ccc([N+](=O)[O-])cc1: CN(C)C(=O)[CH-]c1ccc([N+](=O)[O-])cc1; 60.6
CCC(O)(CC([O])=O)OC: CCC(O)(CC(=O)[O-])OC; 92.6